## Computed conformers of O=C(Oc1cnncc1C(F)F)[C@@H]1CN[C@@H]2CCC[C@H]2C1 (gas phase, atoms numbered as in the SMILES, hydrogens last, ±0.4 kJ/mol)

| conformer | shape | energy above the lowest (kJ/mol) |
| --- | --- | --- |
| 1 | O1-C2-O3-C4 -8°; C2-O3-C4-C5 93°; C8-C9-C10-F11 -10°; O1-C2-C13-C14 127°; C2 on C13 axial; C17 on C16 equatorial; C19 on C20 equatorial | 0.00 |
| 2 | O1-C2-O3-C4 1°; C2-O3-C4-C5 -126°; C8-C9-C10-F11 -140°; O1-C2-C13-C14 137°; C2 on C13 axial; C17 on C16 equatorial; C19 on C20 equatorial | 3.03 |
| 3 | O1-C2-O3-C4 -5°; C2-O3-C4-C5 -56°; C8-C9-C10-F11 -5°; O1-C2-C13-C14 131°; C2 on C13 axial; C17 on C16 equatorial; C19 on C20 equatorial | 7.38 |
| 4 | O1-C2-O3-C4 4°; C2-O3-C4-C5 -60°; C8-C9-C10-F11 -5°; O1-C2-C13-C14 8°; C2 on C13 axial; C17 on C16 equatorial; C19 on C20 equatorial | 7.79 |
| 5 | O1-C2-O3-C4 -3°; C2-O3-C4-C5 50°; C8-C9-C10-F11 -110°; O1-C2-C13-C14 127°; C2 on C13 axial; C17 on C16 equatorial; C19 on C20 equatorial | 10.79 |